## Heats of reaction, computed (gas phase, 298.15 K, machine-learned potential, ±0.04 eV)

{"reaction": "Cc1ccc2nc(CN)[nH]c2c1 + toluene, Cc1ccccc1 ⇌ NCc1nc2ccc(Cc3ccccc3)cc2[nH]1 + methane, C", "type": "reverse of the exchange of groups with methane", "heat_of_reaction_ev": -0.121, "delta_g_ev": 0.056}